## Calculated reaction thermochemistry (isolated molecules, 298.15 K, machine-learned potential, ±0.7 kcal/mol)

reaction: type | heat of reaction (kcal/mol)
- COC(=O)c1cc(CN)on1 + water, O = methanol, CO + NCc1cc(C(=O)O)no1: hydrolysis of the C(=O)-O bond | 4.9
- COC(=O)c1cc(CN)on1 + chlorine, ClCl = NCc1cc(C(=O)OCCl)no1 + hydrogen chloride, Cl: chlorination of a saturated carbon | -27.5
- COC(=O)c1cc(CN)on1 + chlorine, ClCl = COC(=O)c1noc(CN)c1Cl + hydrogen chloride, Cl: chlorination of the aromatic ring | -22.9
- COC(=O)c1cc(CN)on1 + methane, C = methylamine, CN + COC(=O)c1cc(C)on1: exchange of groups with methane | 3.1
- COC(=O)c1cc(CN)on1 + nitric acid, O[N+](=O)[O-] = COC(=O)c1noc(CN)c1[N+](=O)[O-] + water, O: nitration of the aromatic ring with nitric acid | -21.2
- COC(=O)c1cc(CN)on1 + chlorine, ClCl = COC(=O)c1cc(C(N)Cl)on1 + hydrogen chloride, Cl: chlorination of a saturated carbon | -30.9
- COC(=O)c1cc(CN)on1 + methane, C = methyl formate, COC=O + Cc1cc(CN)on1: exchange of groups with methane | 3.5
- COC(=O)c1cc(CO)on1 + nitric acid, O[N+](=O)[O-] = COC(=O)c1noc(CO)c1[N+](=O)[O-] + water, O: nitration of the aromatic ring with nitric acid | -21.6
- COC(=O)c1cc(CO)on1 + water, O = methanol, CO + O=C(O)c1cc(CO)on1: hydrolysis of the C(=O)-O bond | 5.1
- COC(=O)c1cc(CO)on1 + chlorine, ClCl = COC(=O)c1cc(C(O)Cl)on1 + hydrogen chloride, Cl: chlorination of a saturated carbon | -30.4
- COC(=O)c1cc(CO)on1 = COC(=O)c1cc(C=O)on1 + hydrogen, [H][H]: loss of hydrogen from the alcohol | 18.5
- COC(=O)c1cc(CO)on1 + methane, C = methanol, CO + COC(=O)c1cc(C)on1: exchange of groups with methane | 2.0
- COC(=O)c1cc(CO)on1 + methane, C = methyl formate, COC=O + Cc1cc(CO)on1: exchange of groups with methane | 3.0
- COC(=O)c1cc(CO)on1 + chlorine, ClCl = COC(=O)c1noc(CO)c1Cl + hydrogen chloride, Cl: chlorination of the aromatic ring | -22.8
- COC(=O)c1cc(CO)on1 + chlorine, ClCl = O=C(OCCl)c1cc(CO)on1 + hydrogen chloride, Cl: chlorination of a saturated carbon | -27.6
- COC(=O)c1cc(Cc2ccccc2)on1 + nitric acid, O[N+](=O)[O-] = COC(=O)c1cc(Cc2ccccc2[N+](=O)[O-])on1 + water, O: nitration of the aromatic ring with nitric acid | -28.1
- COC(=O)c1cc(Cc2ccccc2)on1 + chlorine, ClCl = O=C(OCCl)c1cc(Cc2ccccc2)on1 + hydrogen chloride, Cl: chlorination of a saturated carbon | -28.4
- COC(=O)c1cc(Cc2ccccc2)on1 + chlorine, ClCl = COC(=O)c1cc(C(Cl)c2ccccc2)on1 + hydrogen chloride, Cl: chlorination of a saturated carbon | -26.2
- COC(=O)c1cc(Cc2ccccc2)on1 + methane, C = COC(=O)c1cc(C)on1 + toluene, Cc1ccccc1: exchange of groups with methane | 1.3
- COC(=O)c1cc(Cc2ccccc2)on1 + chlorine, ClCl = COC(=O)c1noc(Cc2ccccc2)c1Cl + hydrogen chloride, Cl: chlorination of the aromatic ring | -23.5
- COC(=O)c1cc(Cc2ccccc2)on1 + methane, C = methyl formate, COC=O + Cc1cc(Cc2ccccc2)on1: exchange of groups with methane | 2.8
- COC(=O)c1cc(Cc2ccccc2)on1 + nitric acid, O[N+](=O)[O-] = COC(=O)c1cc(Cc2ccc([N+](=O)[O-])cc2)on1 + water, O: nitration of the aromatic ring with nitric acid | -30.5
- COC(=O)c1cc(Cc2ccccc2)on1 + chlorine, ClCl = COC(=O)c1cc(Cc2ccc(Cl)cc2)on1 + hydrogen chloride, Cl: chlorination of the aromatic ring | -29.8
- COC(=O)c1cc(F)on1 + chlorine, ClCl = COC(=O)c1noc(F)c1Cl + hydrogen chloride, Cl: chlorination of the aromatic ring | -20.5
- COC(=O)c1cc(F)on1 + water, O = methanol, CO + O=C(O)c1cc(F)on1: hydrolysis of the C(=O)-O bond | 5.5
- COC(=O)c1cc(F)on1 + methane, C = methyl formate, COC=O + Cc1cc(F)on1: exchange of groups with methane | 2.4
- COC(=O)c1cc(F)on1 + nitric acid, O[N+](=O)[O-] = COC(=O)c1noc(F)c1[N+](=O)[O-] + water, O: nitration of the aromatic ring with nitric acid | -16.1
- COC(=O)c1cc(F)on1 + chlorine, ClCl = O=C(OCCl)c1cc(F)on1 + hydrogen chloride, Cl: chlorination of a saturated carbon | -27.2
- COC(=O)c1cc(N)on1 + water, O = methanol, CO + Nc1cc(C(=O)O)no1: hydrolysis of the C(=O)-O bond | 4.4
- COC(=O)c1cc(N)on1 + nitric acid, O[N+](=O)[O-] = COC(=O)c1noc(N)c1[N+](=O)[O-] + water, O: nitration of the aromatic ring with nitric acid | -26.9
- COC(=O)c1cc(N)on1 + chlorine, ClCl = Nc1cc(C(=O)OCCl)no1 + hydrogen chloride, Cl: chlorination of a saturated carbon | -27.7
- COC(=O)c1cc(N)on1 + chlorine, ClCl = COC(=O)c1noc(N)c1Cl + hydrogen chloride, Cl: chlorination of the aromatic ring | -23.5
- COC(=O)c1cc(OC)no1 + nitric acid, O[N+](=O)[O-] = COC(=O)c1onc(OC)c1[N+](=O)[O-] + water, O: nitration of the aromatic ring with nitric acid | -16.6
- COC(=O)c1cc(OC)no1 + chlorine, ClCl = COC(=O)c1cc(OCCl)no1 + hydrogen chloride, Cl: chlorination of a saturated carbon | -27.8
- COC(=O)c1cc(OC)no1 + chlorine, ClCl = COC(=O)c1onc(OC)c1Cl + hydrogen chloride, Cl: chlorination of the aromatic ring | -22.7
- COC(=O)c1cc(OC)no1 + chlorine, ClCl = COc1cc(C(=O)OCCl)on1 + hydrogen chloride, Cl: chlorination of a saturated carbon | -27.3
- COC(=O)c1cc(OC)no1 + water, O = methanol, CO + COc1cc(C(=O)O)on1: hydrolysis of the C(=O)-O bond | 5.8
- COC(=O)c1cc(OC)no1 + methane, C = methyl formate, COC=O + COc1cc(C)on1: exchange of groups with methane | 2.6
- COC(=O)c1cc(OC)on1 + chlorine, ClCl = COc1cc(C(=O)OCCl)no1 + hydrogen chloride, Cl: chlorination of a saturated carbon | -27.6
- COC(=O)c1cc(OC)on1 + chlorine, ClCl = COC(=O)c1noc(OC)c1Cl + hydrogen chloride, Cl: chlorination of the aromatic ring | -21.0
- COC(=O)c1cc(OC)on1 + methane, C = methyl formate, COC=O + COc1cc(C)no1: exchange of groups with methane | 3.5
- COC(=O)c1cc(OC)on1 + chlorine, ClCl = COC(=O)c1cc(OCCl)on1 + hydrogen chloride, Cl: chlorination of a saturated carbon | -27.8
- COC(=O)c1cc(OC)on1 + water, O = methanol, CO + COc1cc(C(=O)O)no1: hydrolysis of the C(=O)-O bond | 4.6
- COC(=O)c1cc(OC)on1 + nitric acid, O[N+](=O)[O-] = COC(=O)c1noc(OC)c1[N+](=O)[O-] + water, O: nitration of the aromatic ring with nitric acid | -19.6
- COC(=O)c1cc(S(C)(=O)=O)no1 + chlorine, ClCl = CS(=O)(=O)c1cc(C(=O)OCCl)on1 + hydrogen chloride, Cl: chlorination of a saturated carbon | -26.8
- COC(=O)c1cc(S(C)(=O)=O)no1 + chlorine, ClCl = COC(=O)c1cc(S(=O)(=O)CCl)no1 + hydrogen chloride, Cl: chlorination of a saturated carbon | -21.9
- COC(=O)c1cc(S(C)(=O)=O)no1 + methane, C = methyl formate, COC=O + Cc1cc(S(C)(=O)=O)no1: exchange of groups with methane | 1.1
- COC(=O)c1cc(S(C)(=O)=O)no1 + chlorine, ClCl = COC(=O)c1onc(S(C)(=O)=O)c1Cl + hydrogen chloride, Cl: chlorination of the aromatic ring | -21.3
- COC(=O)c1cc(S(C)(=O)=O)no1 + nitric acid, O[N+](=O)[O-] = COC(=O)c1onc(S(C)(=O)=O)c1[N+](=O)[O-] + water, O: nitration of the aromatic ring with nitric acid | -14.3
- COC(=O)c1cc(S(C)(=O)=O)no1 + water, O = methanol, CO + CS(=O)(=O)c1cc(C(=O)O)on1: hydrolysis of the C(=O)-O bond | 5.8
- COC(=O)c1cc(S)no1 + water, O = methanol, CO + O=C(O)c1cc(S)no1: hydrolysis of the C(=O)-O bond | 5.6
- COC(=O)c1cc(S)no1 + chlorine, ClCl = O=C(OCCl)c1cc(S)no1 + hydrogen chloride, Cl: chlorination of a saturated carbon | -27.1
- COC(=O)c1cc(S)no1 + chlorine, ClCl = COC(=O)c1onc(S)c1Cl + hydrogen chloride, Cl: chlorination of the aromatic ring | -23.4
- COC(=O)c1cc(S)no1 + methane, C = methyl formate, COC=O + Cc1cc(S)no1: exchange of groups with methane | 2.3
- COC(=O)c1cc(S)no1 + nitric acid, O[N+](=O)[O-] = COC(=O)c1onc(S)c1[N+](=O)[O-] + water, O: nitration of the aromatic ring with nitric acid | -18.3
- COc1cc(Br)no1 + chlorine, ClCl = COc1onc(Br)c1Cl + hydrogen chloride, Cl: chlorination of the aromatic ring | -22.9
- COc1cc(Br)no1 + chlorine, ClCl = ClCOc1cc(Br)no1 + hydrogen chloride, Cl: chlorination of a saturated carbon | -27.8
- COc1cc(Br)no1 + nitric acid, O[N+](=O)[O-] = COc1onc(Br)c1[N+](=O)[O-] + water, O: nitration of the aromatic ring with nitric acid | -20.9
- COc1cc(Br)no1 + hydrogen chloride, Cl = COc1cc(Cl)no1 + hydrogen bromide, Br: exchange of bromine for chlorine | 1.0
- COc1cc(C#N)on1 + methane, C = hydrogen cyanide, C#N + COc1cc(C)on1: exchange of groups with methane | -0.1
- COc1cc(C#N)on1 + chlorine, ClCl = COc1noc(C#N)c1Cl + hydrogen chloride, Cl: chlorination of the aromatic ring | -23.0
- COc1cc(C#N)on1 + water, O = COc1cc(C(N)=O)on1: addition of water to the C≡N bond | -23.6
- COc1cc(C#N)on1 + nitric acid, O[N+](=O)[O-] = COc1noc(C#N)c1[N+](=O)[O-] + water, O: nitration of the aromatic ring with nitric acid | -17.2
- COc1cc(C#N)on1 + chlorine, ClCl = N#Cc1cc(OCCl)no1 + hydrogen chloride, Cl: chlorination of a saturated carbon | -27.3
- COc1cc(C(=O)O)no1 + nitric acid, O[N+](=O)[O-] = COc1onc(C(=O)O)c1[N+](=O)[O-] + water, O: nitration of the aromatic ring with nitric acid | -18.0
- COc1cc(C(=O)O)no1 + methane, C = COc1cc(C)no1 + formic acid, O=CO: exchange of groups with methane | 3.9
- COc1cc(C(=O)O)no1 + chlorine, ClCl = COc1onc(C(=O)O)c1Cl + hydrogen chloride, Cl: chlorination of the aromatic ring | -20.5
- COc1cc(C(=O)O)no1 + methanol, CO = COC(=O)c1cc(OC)on1 + water, O: esterification with methanol | -4.6
- COc1cc(C(=O)O)no1 + methylamine, CN = CNC(=O)c1cc(OC)on1 + water, O: condensation of the acid with methylamine | -11.1
- COc1cc(C(=O)O)no1 = COc1ccno1 + carbon dioxide, O=C=O: loss of carbon dioxide | -7.2
- COc1cc(C(=O)O)no1 + chlorine, ClCl = O=C(O)c1cc(OCCl)on1 + hydrogen chloride, Cl: chlorination of a saturated carbon | -27.4